**Isomers, calculated (isolated molecules, 298.15 K)**

C15H27N3O4S (±1.4 kJ/mol):

isomer	relative enthalpy (kJ/mol)
NS(=O)(=O)[C@H]1C[C@H]2CCC[C@H]2CCN[C@@H]1C(=O)N[C@@H]1CCCO1	25.7
NS(=O)(=O)[C@H]1C[C@H]2CCC[C@H]2CCN[C@H]1C(=O)N[C@@H]1CCCO1	15.5
NS(=O)(=O)[C@H]1C[C@H]2CCC[C@H]2CCN[C@H]1C(=O)N[C@H]1CCCO1	1.2
NS(=O)(=O)[C@H]1C[C@H]2CCC[C@@H]2CCN[C@H]1C(=O)N[C@@H]1CCCO1	0.0

C5H9NO3S (±1.9 kJ/mol):

isomer	relative enthalpy (kJ/mol)
C[S@](=O)/C(O)=C/C(=O)CN	212.9
CC(=O)NC[C@H](S)C(=O)O	0.0

C13H13NO2 (±1.1 kJ/mol):

isomer	relative enthalpy (kJ/mol)
CC#C[C@H]1NC(=O)[C@H]1c1ccc(OC)cc1	0.7
CC#C[C@H]1NC(=O)[C@@H]1c1ccc(OC)cc1	0.0

C6H11NO2 (±0.8 kJ/mol):

isomer	relative enthalpy (kJ/mol)
COCC/C=C/C(N)=O	1.5
COCC/C=C\C(N)=O	0.0

C14H28FN3O2S2 (±1.3 kJ/mol):

isomer	relative enthalpy (kJ/mol)
CC[C@]1(C(C)(C)C)C[C@@H]2[C@H](S(N)(=O)=O)C[C@H](S)N[C@@]2(F)CN1	51.1
CC[C@]1(C(C)(C)C)C[C@H]2[C@@H](S(N)(=O)=O)C[C@@H](S)N[C@]2(F)CN1	42.9
CC[C@]1(C(C)(C)C)C[C@@H]2[C@H](S(N)(=O)=O)C[C@@H](S)N[C@]2(F)CN1	18.1
CC[C@]1(C(C)(C)C)C[C@H]2[C@H](S(N)(=O)=O)C[C@H](S)N[C@]2(F)CN1	0.0

C7H12F3NO3S (±1 kJ/mol):

isomer	relative enthalpy (kJ/mol)
NS(=O)(=O)[C@@H]1CC[C@@H](OC(F)(F)F)CC1	0.4
NS(=O)(=O)[C@@H]1CC[C@H](OC(F)(F)F)CC1	0.0

C12H15NS (±1 kJ/mol):

isomer	relative enthalpy (kJ/mol)
C=C[C@H](C)S/C=C\c1ccc(N)cc1	2.0
C=C[C@H](C)S/C=C/c1ccc(N)cc1	0.0

C9H11NO2 (±0.9 kJ/mol):

isomer	relative enthalpy (kJ/mol)
C=C/C=C(/CC#N)C(=O)CCO	17.3
C=C/C=C(\CC#N)C(=O)CCO	0.0